Calculated vibrations (isolated molecules, harmonic)

**COc1cc(/C=N\O)c(C(=O)Nc2cnon2)c(NC(C)=O)c1, C13H13N5O5**

Frequencies (harmonic, cm-1): 28, 30, 37, 50, 56, 71, 81, 97, 107, 108, 128, 160, 188, 207, 208, 224, 252, 275, 280, 317, 331, 373, 378, 395, 433, 461, 508, 518, 545, 558, 594, 615, 621, 642, 654, 700, 708, 716, 746, 762, 790, 798, 830, 878, 885, 891, 895, 898, 900, 921, 938, 959, 991, 1014, 1021, 1055, 1059, 1077, 1082, 1150, 1181, 1192, 1211, 1228, 1253, 1278, 1297, 1325, 1338, 1350, 1376, 1407, 1437, 1466, 1470, 1480, 1489, 1496, 1502, 1508, 1517, 1555, 1570, 1624, 1647, 1661, 1703, 1711, 1758, 3035, 3056, 3110, 3134, 3162, 3168, 3172, 3206, 3272, 3311, 3463, 3532, 3820
Zero-point energy: 704 kJ/mol
Entropy at 298.15 K (vibrations below 60 cm^-1 counted as 60): 641.2 J/(mol K)
Rotational constants (GHz): 0.375, 0.172, 0.124

**FC(F)(F)O[SiH2]CC1CCC1, C6H11F3OSi**

Frequencies (harmonic, cm-1): 18, 32, 47, 87, 119, 150, 192, 204, 342, 388, 405, 444, 533, 548, 618, 636, 654, 688, 758, 776, 790, 794, 812, 906, 914, 939, 956, 970, 983, 1013, 1025, 1080, 1126, 1190, 1190, 1210, 1233, 1243, 1260, 1265, 1267, 1287, 1300, 1341, 1387, 1443, 1483, 1492, 1518, 2270, 2291, 3011, 3034, 3052, 3057, 3068, 3070, 3113, 3120, 3135
Zero-point energy: 438 kJ/mol
Entropy at 298.15 K (vibrations below 60 cm^-1 counted as 60): 455.5 J/(mol K)
Rotational constants (GHz): 1.639, 0.565, 0.477

**C#C[C@H]1CCC[C@@](N)(S(C)(=O)=O)C1, C9H15NO2S**

Frequencies (harmonic, cm-1): 44, 87, 111, 121, 180, 199, 215, 234, 271, 299, 304, 312, 346, 362, 372, 405, 472, 476, 506, 518, 543, 548, 647, 651, 729, 781, 807, 846, 871, 904, 915, 948, 958, 968, 982, 1042, 1068, 1082, 1095, 1124, 1128, 1173, 1198, 1236, 1286, 1297, 1326, 1335, 1346, 1354, 1363, 1381, 1390, 1400, 1404, 1462, 1464, 1486, 1490, 1493, 1506, 1668, 2171, 3026, 3039, 3047, 3054, 3060, 3066, 3094, 3096, 3105, 3107, 3167, 3185, 3462, 3486, 3572
Zero-point energy: 618 kJ/mol
Entropy at 298.15 K (vibrations below 60 cm^-1 counted as 60): 474.5 J/(mol K)
Rotational constants (GHz): 1.229, 0.485, 0.424

**O=C(O)C1C=C1, C4H4O2**

Frequencies (harmonic, cm-1): 70, 242, 264, 450, 592, 614, 670, 764, 819, 861, 903, 955, 1021, 1062, 1150, 1168, 1313, 1417, 1714, 1814, 3145, 3288, 3333, 3774
Zero-point energy: 188 kJ/mol
Entropy at 298.15 K (vibrations below 60 cm^-1 counted as 60): 318.3 J/(mol K)
Rotational constants (GHz): 8.571, 2.840, 2.443